Calculated geometry and vibrations (gas phase, Å, at the energy minimum):

**CC(=O)N[C@H](O/C(=N/O)c1nnsn1)C(C)(C)C, C9H15N5O3S**

Harmonic vibrations (cm^-1): 29, 46, 56, 67, 77, 83, 93, 108, 130, 180, 200, 204, 226, 252, 258, 270, 281, 291, 305, 326, 363, 379, 393, 403, 462, 480, 529, 549, 561, 597, 614, 632, 639, 653, 690, 782, 814, 820, 880, 936, 956, 957, 967, 974, 986, 1004, 1013, 1048, 1060, 1061, 1080, 1154, 1189, 1226, 1249, 1269, 1271, 1313, 1354, 1370, 1389, 1403, 1404, 1412, 1422, 1437, 1476, 1485, 1487, 1494, 1496, 1496, 1512, 1514, 1530, 1539, 1705, 1754, 3031, 3033, 3037, 3051, 3100, 3103, 3106, 3113, 3117, 3126, 3128, 3133, 3168, 3636, 3847
Zero-point energy: 161.3 kcal/mol
Entropy at 298.15 K (vibrations below 60 cm^-1 counted as 60): 595.4 J/(mol K)
Rotational constants (GHz): 0.535, 0.317, 0.276

33
C9H15N5O3S
H -2.15 -1.94 -1.40
H 1.01 -0.39 -2.72
C -1.24 -2.50 -1.15
N 0.84 0.53 -0.23
O -0.42 0.42 4.20
C -1.30 1.18 1.84
H -1.12 0.15 -0.59
C -0.01 -1.59 -1.22
H 2.14 -1.76 -0.92
N -1.50 3.37 1.85
O -0.38 2.30 -0.97
H 2.81 2.20 -0.34
C 0.14 -1.03 -2.63
C 0.67 1.86 -0.54
H 1.36 -3.22 -1.50
S -2.88 2.78 1.15
C -0.58 -0.09 2.06
C -0.24 -0.41 -0.27
H -0.01 -0.00 4.96
H 1.17 -2.75 0.19
C 1.87 2.73 -0.25
H -0.74 -0.45 -2.92
H 0.25 -1.86 -3.34
H 1.77 3.10 0.77
N -2.49 1.21 1.27
H -1.14 -3.31 -1.88
N -0.73 2.38 2.17
N -0.09 -0.47 3.17
C 1.24 -2.37 -0.83
H -1.36 -2.93 -0.17
H 1.73 0.23 0.13
O -0.45 -0.96 1.04
H 1.85 3.58 -0.93

**CC(=O)N[C@H](OC(F)F)S/C(=C(/C#N)N(O)/C=N/O)c1nnon1, C9H9F2N7O5S**

Harmonic vibrations (cm^-1): 22, 29, 36, 40, 51, 59, 62, 65, 74, 77, 88, 101, 134, 151, 166, 185, 210, 216, 230, 233, 262, 275, 319, 356, 364, 379, 383, 403, 410, 449, 473, 489, 496, 533, 538, 548, 596, 599, 622, 644, 659, 677, 701, 740, 744, 776, 851, 876, 926, 939, 944, 960, 1002, 1004, 1034, 1047, 1056, 1064, 1110, 1116, 1146, 1158, 1189, 1263, 1266, 1286, 1300, 1320, 1383, 1391, 1404, 1414, 1420, 1458, 1475, 1477, 1495, 1509, 1551, 1564, 1609, 1687, 1734, 2283, 3055, 3127, 3137, 3161, 3172, 3188, 3542, 3600, 3842
Zero-point energy: 134.7 kcal/mol
Entropy at 298.15 K (vibrations below 60 cm^-1 counted as 60): 701.5 J/(mol K)
Rotational constants (GHz): 0.319, 0.185, 0.165

33
C9H9F2N7O5S
N -2.26 0.15 -0.13
H 0.25 0.57 -1.43
H 2.19 -0.44 0.53
C 0.88 -1.64 -0.50
H -2.37 2.71 -3.39
C 1.41 -2.85 0.22
N -2.27 1.45 -2.03
C -0.00 0.29 2.85
O -2.66 -0.95 -0.85
H 2.92 2.24 -2.92
C -0.53 0.63 1.54
C 2.08 1.63 -2.61
O 0.24 -0.12 4.90
N 1.46 -0.35 4.27
C -1.57 -0.10 1.03
F 0.94 2.17 -3.09
O 2.06 1.57 -1.25
H -2.35 2.25 -0.11
H 1.53 -3.65 -0.51
O -2.41 2.78 -2.43
O -0.07 -1.69 -1.26
C -1.96 -1.32 1.69
N 1.32 -0.10 3.05
N -2.17 -2.32 2.23
H 0.66 -3.17 0.94
H 2.35 -2.66 0.73
F 2.18 0.40 -3.15
N -0.66 0.29 3.97
N 1.52 -0.46 -0.22
C 1.03 0.78 -0.70
C -2.29 1.39 -0.76
H -1.83 -1.31 -1.24
S 0.38 1.84 0.65

**CC(=O)N[C@H](OC(F)F)S/C(=C(/C#N)N(O)/C=N\O)c1nnon1, C9H9F2N7O5S**

Harmonic vibrations (cm^-1): 18, 31, 35, 44, 52, 59, 62, 71, 77, 91, 97, 118, 125, 144, 161, 174, 210, 217, 229, 242, 265, 282, 320, 337, 359, 392, 405, 414, 445, 469, 490, 513, 544, 546, 555, 585, 601, 606, 655, 658, 662, 663, 695, 723, 754, 784, 835, 860, 877, 950, 955, 961, 986, 1016, 1045, 1064, 1084, 1086, 1116, 1134, 1136, 1160, 1190, 1204, 1264, 1310, 1321, 1330, 1379, 1397, 1405, 1413, 1424, 1432, 1470, 1475, 1495, 1515, 1543, 1547, 1605, 1684, 1725, 2277, 3052, 3106, 3126, 3134, 3164, 3229, 3534, 3586, 3827
Zero-point energy: 135.0 kcal/mol
Entropy at 298.15 K (vibrations below 60 cm^-1 counted as 60): 695.6 J/(mol K)
Rotational constants (GHz): 0.300, 0.183, 0.166

33
C9H9F2N7O5S
N 1.45 3.41 -0.79
O 0.88 2.00 3.00
C -1.52 -0.56 0.27
N -0.34 2.56 -1.78
C 1.41 0.68 0.63
F -4.56 -2.17 0.46
N 1.27 4.11 -1.82
C -3.23 -2.10 0.52
H -0.94 -1.27 0.86
F -2.84 -2.59 1.72
H 0.64 2.64 3.67
N -1.10 -0.71 -1.09
C 0.80 -0.21 2.87
C 0.01 -1.42 -1.42
N 0.48 0.80 3.58
H 0.59 -1.19 3.28
O -2.90 -0.78 0.42
H -1.44 -0.02 -1.75
N 3.47 0.73 -0.95
H 0.78 -2.24 -3.22
O 0.14 3.61 -2.48
C 0.51 -1.26 -2.83
H -2.79 -2.72 -0.26
C 0.32 1.42 0.28
S -1.30 1.14 0.89
N 1.46 -0.23 1.65
O 2.23 -1.37 1.43
H 1.74 -1.85 0.74
C 0.46 2.44 -0.76
O 0.58 -2.14 -0.61
H -0.22 -0.78 -3.48
C 2.58 0.72 -0.21
H 1.41 -0.65 -2.80

**CC(=O)N[C@H](OC(F)F)S/C(=C(\C#N)N(O)/C=N/O)c1nnon1, C9H9F2N7O5S**

Harmonic vibrations (cm^-1): 18, 27, 31, 36, 41, 48, 60, 69, 84, 87, 93, 108, 125, 136, 154, 187, 194, 206, 230, 248, 278, 288, 309, 316, 350, 361, 371, 377, 411, 431, 456, 476, 494, 503, 514, 543, 557, 564, 604, 640, 652, 678, 696, 705, 726, 760, 773, 887, 926, 934, 965, 970, 998, 1013, 1049, 1060, 1062, 1099, 1126, 1136, 1151, 1176, 1214, 1249, 1262, 1293, 1302, 1310, 1350, 1384, 1407, 1411, 1434, 1450, 1474, 1478, 1492, 1498, 1533, 1552, 1599, 1707, 1753, 2269, 3055, 3105, 3121, 3138, 3159, 3177, 3588, 3627, 3848
Zero-point energy: 134.1 kcal/mol
Entropy at 298.15 K (vibrations below 60 cm^-1 counted as 60): 705.9 J/(mol K)
Rotational constants (GHz): 0.356, 0.144, 0.129

33
C9H9F2N7O5S
N -2.72 0.57 -0.35
C 1.57 1.79 -0.15
H -2.97 -5.57 1.38
C -0.60 0.54 0.92
H 2.65 0.01 -0.27
C 0.33 -1.23 2.30
O 2.73 2.54 0.13
N 1.94 0.55 -0.74
O -1.60 -1.81 -0.53
H 0.81 -2.10 -1.74
H 1.63 4.22 0.59
C -0.62 -0.76 1.32
S 0.71 1.58 1.48
C 1.56 -1.41 -2.13
C 1.16 -0.02 -1.70
C -1.80 -2.87 1.55
O 0.19 0.56 -2.16
N -2.33 -3.87 0.97
H -2.35 -1.25 -0.77
H 0.90 2.29 -0.84
N -1.59 2.47 -0.29
N 1.04 -1.69 3.09
O -2.56 -4.88 1.91
O -3.38 1.54 -1.02
H 2.54 -1.69 -1.76
C 2.53 3.89 0.06
N -2.62 2.71 -0.95
H 1.54 -1.46 -3.21
H -1.58 -2.85 2.61
F 3.60 4.46 0.59
C -1.63 1.14 0.09
F 2.43 4.29 -1.22
N -1.51 -1.71 0.85